Relaxed molecules: calculated positions (Å); atoms in no particular order

atom  x (Å)   y (Å)   z (Å)
O1    1.319   -2.633  -1.130
H2    1.211   0.656   2.617
C3    -0.558  1.915   2.231
C4    0.114   -0.472  -0.243
H5    -1.037  2.445   1.419
H6    1.784   0.889   0.171
C7    0.433   0.891   1.901
H8    -0.631  -1.088  0.252
C9    -0.490  -1.414  -2.624
H10   -1.213  -2.040  -2.103
H11   -0.506  2.416   3.187
C12   0.784   0.604   0.482
H13   -0.188  -1.885  -3.556
S14   0.977   -1.272  -1.601
O15   -0.879  0.521   2.298
H16   -0.886  -0.418  -2.812
O17   -0.233  0.883   -0.488

Bonds of each atom but hydrogen, with their lengths:
O1: S14 1.480
C3: H5 1.082, C7 1.463, H11 1.081, O15 1.432
C4: H8 1.086, C12 1.460, S14 1.797, O17 1.420
C7: H2 1.083, C3 1.463, C12 1.490, O15 1.420
C9: H10 1.089, H13 1.087, S14 1.794, H16 1.088
C12: C4 1.460, H6 1.085, C7 1.490, O17 1.433
S14: O1 1.480, C4 1.797, C9 1.794
O15: C3 1.432, C7 1.420
O17: C4 1.420, C12 1.433

Double bond: O1=S14

SMILES: C[S@](=O)[C@@H]1O[C@H]1[C@H]1CO1

Atoms in the order of the SMILES: C9, S14, O1, C4, O17, C12, C7, C3, O15

---

atom  x (Å)   y (Å)   z (Å)
C1    0.650   0.974   0.526
N2    -0.017  -4.359  -1.477
C3    -0.744  1.027   1.073
H4    0.993   1.985   0.306
N5    0.352   -2.031  -1.735
H6    0.052   0.484   -1.507
H7    -1.070  3.096   0.829
C8    0.749   0.136   -0.743
C9    0.491   -1.325  -0.503
C10   -1.468  2.143   1.151
H11   -1.166  0.088   1.409
H12   1.321   0.552   1.276
N13   0.161   -3.253  -1.550
H14   -2.473  2.134   1.549
O15   0.424   -1.857  0.577
H16   1.747   0.208   -1.183

Bonds of each atom but hydrogen, with their lengths:
C1: C3 1.498, H4 1.090, C8 1.524, H12 1.091
N2: N13 1.123
C3: C1 1.498, C10 1.333, H11 1.083
N5: C9 1.427, N13 1.251
C8: C1 1.524, H6 1.091, C9 1.503, H16 1.093
C9: N5 1.427, C8 1.503, O15 1.206
C10: C3 1.333, H7 1.082, H14 1.081
N13: N2 1.123, N5 1.251
O15: C9 1.206

Double bonds: N2=N13, C3=C10, N5=N13, C9=O15

SMILES: C=CCCC(=O)N=[N+]=[N-]

Atoms in the order of the SMILES: C10, C3, C1, C8, C9, O15, N5, N13, N2

---

atom  x (Å)   y (Å)   z (Å)
C1    -2.356  -2.822  1.146
C2    0.491   -0.612  -0.858
H3    1.482   -1.047  -0.739
H4    -2.830  -2.225  1.921
C5    1.521   1.579   -0.680
C6    -1.348  -2.038  0.439
H7    -1.904  -3.693  1.617
H8    0.276   -0.605  -1.929
F9    0.324   3.144   0.698
C10   1.456   2.967   -0.082
N11   0.518   0.748   -0.348
H12   2.335   3.120   0.541
O13   2.451   1.276   -1.406
H14   -0.217  1.074   0.254
H15   1.444   3.698   -0.886
H16   -3.128  -3.166  0.460
C17   -0.512  -1.400  -0.150

Bonds of each atom but hydrogen, with their lengths:
C1: H4 1.087, C6 1.460, H7 1.088, H16 1.089
C2: H3 1.089, H8 1.092, N11 1.453, C17 1.459
C5: C10 1.513, N11 1.344, O13 1.218
C6: C1 1.460, C17 1.205
F9: C10 1.386
C10: C5 1.513, F9 1.386, H12 1.088, H15 1.087
N11: C2 1.453, C5 1.344, H14 1.004
O13: C5 1.218
C17: C2 1.459, C6 1.205

Double bond: C5=O13
Triple bond: C6#C17

SMILES: CC#CCNC(=O)CF

Atoms in the order of the SMILES: C1, C6, C17, C2, N11, C5, O13, C10, F9

---

atom  x (Å)   y (Å)   z (Å)
H1    0.361   -1.790  -1.133
O2    -0.440  1.171   1.392
C3    0.067   0.398   0.319
H4    2.270   -1.216  2.114
H5    -1.950  -0.046  -0.199
H6    -1.278  -2.423  -1.119
H7    -1.231  -1.186  0.918
C8    -0.689  -1.504  -1.151
H9    0.524   2.987   1.073
O10   1.286   -0.206  0.681
C11   -1.040  -0.603  0.020
C12   0.413   2.211   1.833
C13   1.238   -1.030  1.831
O14   -0.262  -1.406  -3.471
H15   1.235   1.685   -0.723
H16   1.399   1.833   2.104
H17   0.714   -0.540  2.651
C18   -0.991  -0.863  -2.478
H19   -0.542  -0.964  -4.282
H20   0.754   -1.986  1.618
N21   0.404   1.130   -0.864
H22   -0.064  2.644   2.707
H23   -0.366  1.710   -1.164
O24   -1.814  -0.006  -2.678

Bonds of each atom but hydrogen, with their lengths:
O2: C3 1.416, C12 1.416
C3: O2 1.416, O10 1.408, C11 1.522, N21 1.431
C8: H1 1.088, H6 1.092, C11 1.519, C18 1.504
O10: C3 1.408, C13 1.416
C11: C3 1.522, H5 1.089, H7 1.088, C8 1.519
C12: O2 1.416, H9 1.092, H16 1.090, H22 1.086
C13: H4 1.086, O10 1.416, H17 1.090, H20 1.093
O14: C18 1.346, H19 0.965
C18: C8 1.504, O14 1.346, O24 1.205
N21: C3 1.431, H15 1.009, H23 1.010
O24: C18 1.205

Double bond: C18=O24

SMILES: COC(N)(CCC(=O)O)OC

Atoms in the order of the SMILES: C13, O10, C3, N21, C11, C8, C18, O24, O14, O2, C12

---

atom  x (Å)   y (Å)   z (Å)
H1    3.861   -0.600  0.342
S2    -0.465  1.681   -0.268
O3    -3.588  -1.123  1.298
H4    -1.266  0.195   -1.897
C5    1.932   0.410   -0.025
H6    -1.319  1.920   -2.392
C7    -1.364  -0.616  1.851
H8    0.758   -1.176  1.752
H9    -4.161  -1.407  0.576
C10   -0.726  1.137   -1.924
C11   -2.343  -1.063  0.795
O12   -1.743  1.730   0.386
H13   0.236   1.042   -2.420
C14   2.311   -0.405  -1.242
C15   0.527   0.395   0.453
H16   -1.748  0.314   2.264
O17   -2.084  -1.359  -0.343
H18   1.542   -1.036  -1.665
C19   0.040   -0.473  1.347
O20   0.352   2.859   -0.307
H21   2.419   -1.685  0.557
H22   2.408   1.377   0.048
H23   -1.397  -1.359  2.649
H24   2.996   0.035   -1.950
C25   2.823   -0.788  0.116

Bonds of each atom but hydrogen, with their lengths:
S2: C10 1.762, O12 1.436, C15 1.777, O20 1.434
O3: H9 0.965, C11 1.344
C5: C14 1.513, C15 1.484, H22 1.080, C25 1.500
C7: C11 1.508, H16 1.088, C19 1.499, H23 1.091
C10: S2 1.762, H4 1.086, H6 1.088, H13 1.087
C11: O3 1.344, C7 1.508, O17 1.204
O12: S2 1.436
C14: C5 1.513, H18 1.081, H24 1.079, C25 1.501
C15: S2 1.777, C5 1.484, C19 1.338
O17: C11 1.204
C19: C7 1.499, H8 1.083, C15 1.338
O20: S2 1.434
C25: H1 1.079, C5 1.500, C14 1.501, H21 1.078

Double bonds: S2=O12, S2=O20, C11=O17, C15=C19

C15=C19 Z: S2 and C7 on the same side

SMILES: CS(=O)(=O)/C(=C\CC(=O)O)C1CC1

Atoms in the order of the SMILES: C10, S2, O20, O12, C15, C19, C7, C11, O17, O3, C5, C25, C14

---

atom  x (Å)   y (Å)   z (Å)
N1    0.020   -0.829  -1.184
H2    0.977   -0.730  2.688
H3    -1.159  -2.601  -1.322
C4    -0.690  1.319   -0.175
H5    -1.322  -0.233  1.880
H6    -0.787  -1.786  1.287
H7    0.839   2.782   0.278
C8    -0.116  -2.276  -1.180
H9    0.040   0.717   -2.611
C10   1.067   1.117   1.621
H11   -1.919  -0.426  -0.469
H12   -1.291  -0.438  -2.821
H13   0.483   -2.691  -1.989
H14   1.533   -0.871  1.016
H15   2.120   1.311   1.846
C16   -0.606  -0.715  1.213
H17   0.396   2.650   2.629
C18   0.811   -0.379  1.669
C19   0.725   1.695   0.252
H20   -0.933  1.770   -1.135
O21   0.254   1.701   2.642
H22   -1.402  1.720   0.548
H23   0.374   -0.892  -3.234
H24   0.250   -2.696  -0.247
H25   1.445   1.311   -0.474
C26   -0.233  -0.331  -2.526
C27   -0.872  -0.199  -0.203

Bonds of each atom but hydrogen, with their lengths:
N1: C8 1.453, C26 1.454, C27 1.468
C4: C19 1.525, H20 1.088, H22 1.091, C27 1.529
C8: N1 1.453, H3 1.102, H13 1.089, H24 1.087
C10: H15 1.094, C18 1.519, C19 1.525, O21 1.430
C16: H5 1.091, H6 1.089, C18 1.526, C27 1.530
C18: H2 1.090, C10 1.519, H14 1.091, C16 1.526
C19: C4 1.525, H7 1.093, C10 1.525, H25 1.092
O21: C10 1.430, H17 0.960
C26: N1 1.454, H9 1.086, H12 1.104, H23 1.088
C27: N1 1.468, C4 1.529, H11 1.104, C16 1.530

C10 [C@@H]: H15, O21, C18 clockwise seen from C19

SMILES: CN(C)[C@@H]1CC[C@@H](O)CC1

Atoms in the order of the SMILES: C26, N1, C8, C27, C4, C19, C10, O21, C18, C16

---

atom  x (Å)   y (Å)   z (Å)
H1    3.589   -2.678  0.073
C2    0.992   0.873   -0.935
S3    0.457   1.826   0.549
H4    -1.579  0.653   -0.054
H5    1.831   -2.924  -0.055
F6    -3.970  1.505   2.535
H7    -0.286  -0.964  -2.596
C8    -3.095  0.561   2.163
N9    1.273   -0.499  -0.640
O10   3.462   -0.107  -0.218
C11   2.615   -2.277  0.333
H12   1.947   1.343   -1.175
F13   -3.571  -0.004  1.049
H14   0.497   -1.101  -0.423
H15   -1.289  1.549   2.879
C16   -1.101  1.097   0.812
C17   -1.727  1.119   1.990
C18   -0.533  0.074   -2.765
C19   0.017   1.057   -2.054
H20   -1.230  0.297   -3.559
F21   -3.116  -0.376  3.123
C22   2.517   -0.868  -0.190
H23   -0.241  2.088   -2.261
H24   2.539   -2.246  1.420

Bonds of each atom but hydrogen, with their lengths:
C2: S3 1.843, N9 1.431, H12 1.091, C19 1.496
S3: C2 1.843, C16 1.740
F6: C8 1.340
C8: F6 1.340, F13 1.337, C17 1.488, F21 1.342
N9: C2 1.431, H14 1.006, C22 1.373
O10: C22 1.214
C11: H1 1.085, H5 1.088, C22 1.506, H24 1.090
F13: C8 1.337
C16: S3 1.740, H4 1.084, C17 1.334
C17: C8 1.488, H15 1.080, C16 1.334
C18: H7 1.080, C19 1.332, H20 1.080
C19: C2 1.496, C18 1.332, H23 1.083
F21: C8 1.342
C22: N9 1.373, O10 1.214, C11 1.506

Double bonds: O10=C22, C16=C17, C18=C19

C2 [C@H]: H12, N9, S3 anticlockwise seen from C19
C16=C17 E: S3 and C8 on opposite sides

SMILES: C=C[C@H](NC(C)=O)S/C=C/C(F)(F)F

Atoms in the order of the SMILES: C18, C19, C2, N9, C22, C11, O10, S3, C16, C17, C8, F6, F13, F21

---

atom  x (Å)   y (Å)   z (Å)
H1    -4.110  2.301   -0.372
H2    1.893   -2.616  -0.401
C3    -0.111  -0.134  0.300
H4    3.798   -1.433  0.719
H5    -0.783  -1.887  -0.739
H6    2.815   0.757   1.443
C7    -1.780  1.616   0.508
C8    -1.056  -0.902  -0.380
C9    2.477   0.299   0.516
H10   0.216   1.758   1.256
H11   2.311   1.076   -0.230
N12   -4.030  1.298   -0.353
C13   1.265   -0.660  0.573
C14   1.976   -1.534  -0.487
C15   3.303   -0.868  -0.069
C16   -2.719  0.838   -0.171
H17   1.680   -1.229  -1.491
H18   -4.497  0.888   -1.145
H19   4.026   -0.638  -0.849
H20   -2.058  2.601   0.860
C21   -2.341  -0.430  -0.613
C22   -0.498  1.133   0.734
H23   1.280   -1.187  1.531
H24   -3.057  -1.047  -1.139

Bonds of each atom but hydrogen, with their lengths:
C3: C8 1.395, C13 1.498, C22 1.394
C7: C16 1.396, H20 1.082, C22 1.388
C8: C3 1.395, H5 1.083, C21 1.389
C9: H6 1.088, H11 1.090, C13 1.547, C15 1.545
N12: H1 1.006, C16 1.401, H18 1.007
C13: C3 1.498, C9 1.547, C14 1.547, H23 1.093
C14: H2 1.089, C13 1.547, C15 1.542, H17 1.090
C15: H4 1.089, C9 1.545, C14 1.542, H19 1.088
C16: C7 1.396, N12 1.401, C21 1.395
C21: C8 1.389, C16 1.395, H24 1.082
C22: C3 1.394, C7 1.388, H10 1.083

Aromatic bonds: C3:C8, C3:C22, C7:C16, C7:C22, C8:C21, C16:C21

SMILES: Nc1ccc(C2CCC2)cc1

Atoms in the order of the SMILES: N12, C16, C7, C22, C3, C13, C14, C15, C9, C8, C21